# Tautomeric equilibria, calculated (isolated molecules, 298.15 K, ±0.3 to 0.8 kcal/mol)

tautomer A,tautomer B,ΔH (A to B) (kcal/mol),ΔG (A to B) (kcal/mol),B at equilibrium (%)
CS(=O)(=O)c1cccc(S)n1,CS(=O)(=O)c1cccc(=S)[nH]1,3.8,4.2,<1
COC(=O)CNS(=O)(=O)CC(N)=O,COC(=O)CNS(=O)(=O)C=C(N)O,12.3,12.8,<1
COC(=O)CNS(=O)(=O)CC(N)=O,COC(O)=CNS(=O)(=O)CC(=N)O,35.7,36.0,<1
COC(=O)CNS(=O)(=O)CC(N)=O,COC(O)=CNS(=O)(=O)CC(N)=O,25.2,25.0,<1
COC(=O)CNS(=O)(=O)CC(N)=O,COC(O)=CNS(=O)(=O)C=C(N)O,34.7,35.3,<1
Sc1cnc(Cl)cn1,S=c1cnc(Cl)c[nH]1,4.9,5.3,<1
CC(=O)c1cnccc1C(C)(C)C,C=C(O)c1cnccc1C(C)(C)C,11.4,12.0,<1
CC1(NC(=O)Nc2nc(Br)ncc2Cl)CCCCN1,CC1(N=C(O)N=c2[nH]c(Br)ncc2Cl)CCCCN1,26.5,26.9,<1
CC1(NC(=O)Nc2nc(Br)ncc2Cl)CCCCN1,CC1(NC(O)=Nc2nc(Br)ncc2Cl)CCCCN1,5.4,5.7,<1
CC1(NC(=O)Nc2nc(Br)ncc2Cl)CCCCN1,CC1(NC(=O)N=c2[nH]c(Br)ncc2Cl)CCCCN1,9.5,9.7,<1
CC1(NC(=O)Nc2nc(Br)ncc2Cl)CCCCN1,CC1(N=C(O)Nc2nc(Br)ncc2Cl)CCCCN1,19.1,19.2,<1
C=C=CCC=O,C=C=CC=CO,2.8,3.6,<1
CC(=O)COC(=O)c1cccc(F)c1,C=C(O)COC(=O)c1cccc(F)c1,9.5,10.5,<1
CC(=O)COC(=O)c1cccc(F)c1,CC(O)=COC(=O)c1cccc(F)c1,9.0,9.1,<1
CC(=O)OCC(=O)C(=O)C[SiH3],C=C(O)OCC(=O)C(=O)C[SiH3],27.8,28.0,<1
CC(=O)OCC(=O)C(=O)C[SiH3],CC(=O)OCC(=O)C(O)=C[SiH3],3.9,4.1,<1
CC(=O)OCC(=O)C(=O)C[SiH3],C=C(O)OC=C(O)C(=O)C[SiH3],31.1,32.3,<1
CC(=O)OCC(=O)C(=O)C[SiH3],CC(=O)OC=C(O)C(=O)C[SiH3],3.2,3.4,<1